Geometry (computed, isolated molecules, Å, at the energy minimum)

C=C[C@H](S/C=C/c1ccc(OC)cc1)[N+](=O)[O-], C12H13NO3S

30
C=C[C@H](S/C=C/c1ccc(OC)cc1)[N+](=O)[O-]
H -1.42 -1.69 -2.26
C 0.66 0.10 2.18
H -2.65 -3.81 -2.37
C 0.00 2.64 1.30
H 1.39 -1.63 0.34
C 0.26 -2.34 -3.52
C -0.03 2.35 2.67
O -0.40 -0.20 -4.22
H -0.25 3.64 0.98
C 0.99 -0.65 -1.45
H 0.39 1.92 -0.66
H -0.71 4.05 5.34
H 0.29 0.82 4.16
H 0.56 -3.22 -4.08
S 1.64 -1.96 -2.42
C -1.05 -2.53 -2.83
H -1.34 -4.52 -3.47
C -0.41 3.12 4.87
O 0.62 -1.47 -5.66
C -1.71 -3.68 -2.89
H 0.91 -0.89 2.53
C 0.30 1.07 3.11
C 0.36 1.67 0.39
H 0.58 2.82 5.23
H 0.64 0.22 -1.99
C 0.69 0.37 0.81
C 1.05 -0.71 -0.11
O -0.38 3.38 3.48
N 0.14 -1.24 -4.56
H -1.13 2.34 5.11

Rotational constants (GHz): 1.064, 0.148, 0.143

C=C[C@H](S/C=C\c1ccc(OC)cc1)[N+](=O)[O-], C12H13NO3S

30
C=C[C@H](S/C=C\c1ccc(OC)cc1)[N+](=O)[O-]
C 0.45 0.25 4.39
H 0.08 0.88 -4.62
H -1.44 1.05 3.74
H -0.42 -1.40 -0.27
C 2.03 -2.51 -4.27
O -0.80 3.22 3.11
H 2.74 -2.44 -3.44
H 2.57 -2.71 -5.19
C -0.93 0.36 -1.40
C -0.03 0.41 -3.66
H -2.26 1.55 1.59
C -1.73 1.03 -0.38
N 0.07 2.36 3.17
O 1.26 2.54 3.05
S -0.38 0.05 1.83
O 1.36 -1.28 -4.47
C 0.48 -1.45 -2.20
H -1.30 1.91 -2.85
C -0.80 0.97 -2.66
H 1.50 0.16 4.13
C -0.29 -0.86 -1.20
H 0.60 -0.76 6.22
H 1.32 -3.32 -4.07
H -1.09 -0.16 5.77
C -0.42 0.94 3.39
H 0.96 -2.40 -2.01
C -0.04 -0.25 5.52
C 0.62 -0.81 -3.43
H -2.52 1.68 -0.74
C -1.59 0.98 0.96

Rotational constants (GHz): 0.905, 0.173, 0.161

CS(=O)(=O)[C@]12CCC[C@H]1[C@](F)(Cl)[C@@H](N)[C@@H](NO)N2C(F)(F)F, C10H16ClF4N3O3S

38
CS(=O)(=O)[C@]12CCC[C@H]1[C@](F)(Cl)[C@@H](N)[C@@H](NO)N2C(F)(F)F
H 0.89 -1.94 2.17
H -1.93 1.24 0.59
C 0.13 1.73 0.16
C 0.90 -2.02 -0.55
H -0.32 0.29 -3.33
O 1.00 3.83 0.75
F 1.84 -0.23 -2.27
C -0.70 0.19 1.93
O -1.97 -2.19 -1.48
S -1.41 -0.88 -1.58
N 0.65 0.50 -0.46
H 1.70 4.18 0.20
H -1.65 -0.78 -3.83
C -0.01 -2.25 1.63
N -1.30 2.57 2.03
F 2.95 0.57 -0.63
F 1.78 1.88 -1.87
C 0.37 -3.07 0.41
C -0.69 -1.02 1.03
H -1.63 3.36 1.48
F 0.55 0.35 2.52
C 1.79 0.68 -1.28
O -2.25 0.27 -1.34
H 1.13 -3.83 0.63
Cl -1.84 -0.10 3.26
H -0.27 2.40 -0.61
H -0.47 2.88 2.51
H 0.95 -2.36 -1.58
H -0.67 -2.77 2.33
H 1.91 -1.73 -0.26
H -0.06 -1.48 -3.43
H -0.50 -3.56 -0.01
N 1.28 2.43 0.73
C -0.76 -0.69 -3.21
H 1.39 2.16 1.70
C -0.01 -0.78 -0.37
H -1.74 -1.26 0.85
C -1.03 1.45 1.16

Rotational constants (GHz): 0.303, 0.274, 0.203